# Conformers (calculated, isolated molecules, atoms numbered as in the SMILES, hydrogens last, from a machine-learned potential, ±0.1 kcal/mol)

## CC#C[C@H]1C=CCC[C@H]1C(C)=O

{"conformer": "1", "shape": "C8-C9-C10-C11 177°", "relative_energy_kcal_per_mol": 0.00}
{"conformer": "2", "shape": "C8-C9-C10-C11 20°", "relative_energy_kcal_per_mol": 1.03}
{"conformer": "3", "shape": "C8-C9-C10-C11 -133°", "relative_energy_kcal_per_mol": 2.66}
{"conformer": "4", "shape": "C8-C9-C10-C11 99°", "relative_energy_kcal_per_mol": 2.68}

## CC#C[C@H]1C=CCC[C@@H]1C(C)=O

{"conformer": "1", "shape": "C8-C9-C10-C11 125°", "relative_energy_kcal_per_mol": 0.00}
{"conformer": "2", "shape": "C8-C9-C10-C11 55°", "relative_energy_kcal_per_mol": 0.92}
{"conformer": "3", "shape": "C8-C9-C10-C11 -85°", "relative_energy_kcal_per_mol": 0.95}
{"conformer": "4", "shape": "C8-C9-C10-C11 -165°", "relative_energy_kcal_per_mol": 1.33}
{"conformer": "5", "shape": "C8-C9-C10-C11 170°", "relative_energy_kcal_per_mol": 2.48}